# Conformers (computed, gas phase, atoms numbered as in the SMILES, hydrogens last, ±0.1 kcal/mol)

## CC(=O)/N=C\C=C/OC(C)=O

| conformer | shape | relative energy (kcal/mol) |
| --- | --- | --- |
| 1 | C1-C2-N4-C5 114°; N4-C5-C6-C7 -176°; C6-C7-O8-C9 180°; C7-O8-C9-C10 -180° | 0.00 |
| 2 | C1-C2-N4-C5 -115°; N4-C5-C6-C7 177°; C6-C7-O8-C9 178°; C7-O8-C9-C10 180° | 0.48 |
| 3 | C1-C2-N4-C5 -79°; N4-C5-C6-C7 -51°; C6-C7-O8-C9 158°; C7-O8-C9-C10 -179° | 3.19 |

## CC(C)(C)CC=C=CCF

| conformer | shape | relative energy (kcal/mol) |
| --- | --- | --- |
| 1 | C1-C2-C5-C6 178°; C2-C5-C6-C7 109°; C7-C8-C9-F10 119° | 0.00 |
| 2 | C1-C2-C5-C6 -62°; C2-C5-C6-C7 110°; C7-C8-C9-F10 -119° | 0.07 |
| 3 | C1-C2-C5-C6 -57°; C2-C5-C6-C7 -111°; C7-C8-C9-F10 117° | 0.08 |
| 4 | C1-C2-C5-C6 63°; C2-C5-C6-C7 -112°; C7-C8-C9-F10 1° | 1.53 |